Calculated effects of one substituent (gas phase, 298.15 K, machine-learned potential, ±2 kJ/mol)

**Bond dissociation enthalpy**

substituent: molecule, product, bond dissociation enthalpy (kJ/mol)
- trimethylsilyl: C[Si](C)(C)CC(=O)CC(O)C=O, C[Si](C)(C)CC(=O)[CH]C(O)C=O + [H], 397
- phenoxy: O=CC(O)CC(=O)COc1ccccc1, O=CC(O)[CH]C(=O)COc1ccccc1 + [H], 384
- chloromethyl: O=CC(O)CC(=O)CCCl, O=CC(O)[CH]C(=O)CCCl + [H], 387
- H: CC(=O)CC(O)C=O, CC(=O)[CH]C(O)C=O + [H], 390
- dimethylphosphino: CP(C)CC(=O)CC(O)C=O, CP(C)CC(=O)[CH]C(O)C=O + [H], 390
- acetamido: CC(=O)NCC(=O)CC(O)C=O, CC(=O)NCC(=O)[CH]C(O)C=O + [H], 385
- 4-aminophenyl: Nc1ccc(CC(=O)CC(O)C=O)cc1, Nc1ccc(CC(=O)[CH]C(O)C=O)cc1 + [H], 389

substituent: molecule, product, bond dissociation enthalpy (kJ/mol)
- formyl: NC(CC=O)c1ccccc1, N[CH]c1ccccc1 + [CH2]C=O, 276
- 4-methoxyphenyl: COc1ccc(CC(N)c2ccccc2)cc1, [CH2]c1ccc(OC)cc1 + N[CH]c1ccccc1, 253
- nitro: NC(C[N+](=O)[O-])c1ccccc1, N[CH]c1ccccc1 + [CH2][N+](=O)[O-], 303
- acetamido: CC(=O)NCC(N)c1ccccc1, [CH2]NC(C)=O + N[CH]c1ccccc1, 279
- 4-aminophenyl: Nc1ccc(CC(N)c2ccccc2)cc1, [CH2]c1ccc(N)cc1 + N[CH]c1ccccc1, 250
- H: CC(N)c1ccccc1, [CH3] + N[CH]c1ccccc1, 300
- bromo: NC(CBr)c1ccccc1, N[CH]c1ccccc1 + [CH2]Br, 305

**Hydrogenation of the C=N bond with [H][H]**

substituent: molecule, product, reaction enthalpy (kJ/mol)
- H: CC(=N)c1ccc(C)cc1, Cc1ccc(C(C)N)cc1, -78
- vinyl: C=CCC(=N)c1ccc(C)cc1, C=CCC(N)c1ccc(C)cc1, -83
- trifluoromethoxy: Cc1ccc(C(=N)COC(F)(F)F)cc1, Cc1ccc(C(N)COC(F)(F)F)cc1, -92
- ethynyl: C#CCC(=N)c1ccc(C)cc1, C#CCC(N)c1ccc(C)cc1, -84
- nitro: Cc1ccc(C(=N)C[N+](=O)[O-])cc1, Cc1ccc(C(N)C[N+](=O)[O-])cc1, -95
- ethyl: CCCC(=N)c1ccc(C)cc1, CCCC(N)c1ccc(C)cc1, -81
- dimethylphosphino: Cc1ccc(C(=N)CP(C)C)cc1, Cc1ccc(C(N)CP(C)C)cc1, -82